**Geometry (calculated, gas phase, Å, at the energy minimum)**

CP(C)[C@H](CC1CCCCC1)O/N=C\c1nnns1, C12H21N4OPS

40
CP(C)[C@H](CC1CCCCC1)O/N=C\c1nnns1 C12H21N4OPS
C -3.7232 -1.3927 1.0334
P -3.2447 -0.2887 -0.3552
C -3.7934 1.3161 0.3579
C -1.4366 -0.1304 0.0723
C -0.6976 0.8754 -0.7912
C 0.8091 0.9396 -0.5467
C 1.4516 1.9205 -1.5260
C 2.9592 2.0208 -1.3239
C 3.2907 2.4130 0.1112
C 2.6638 1.4351 1.0981
C 1.1561 1.3249 0.8902
O -0.8088 -1.4326 0.0317
N -0.7595 -1.9123 -1.2608
C -0.1914 -3.0625 -1.3064
C 0.3477 -3.8017 -0.1793
N 0.8994 -4.9856 -0.3557
N 1.3386 -5.5044 0.8107
N 1.1465 -4.7722 1.8485
S 0.3836 -3.3428 1.4557
H -4.8090 -1.4751 1.0640
H -3.3686 -1.0199 1.9961
H -3.3145 -2.3877 0.8651
H -3.3620 1.4998 1.3441
H -3.5329 2.1368 -0.3079
H -4.8789 1.2965 0.4510
H -1.3516 0.1275 1.1305
H -1.1315 1.8609 -0.5954
H -0.8873 0.6446 -1.8413
H 1.2324 -0.0524 -0.7421
H 1.0018 2.9092 -1.3791
H 1.2223 1.6183 -2.5503
H 3.3859 2.7404 -2.0240
H 3.4163 1.0519 -1.5465
H 2.9032 3.4178 0.3062
H 4.3711 2.4562 0.2551
H 2.8779 1.7391 2.1239
H 3.1149 0.4476 0.9603
H 0.6862 2.2892 1.1180
H 0.7438 0.5961 1.5910
H -0.1107 -3.5164 -2.2830

Rotational constants (GHz): 0.320, 0.234, 0.158

CCNc1cccc(C(C)=O)c1, C10H13NO

25
CCNc1cccc(C(C)=O)c1 C10H13NO
C 3.4902 2.3227 0.0955
C 2.4214 1.2698 -0.1153
N 1.1532 1.7441 0.4036
C 0.0540 0.9013 0.4430
C -1.0599 1.2543 1.2228
C -2.1879 0.4547 1.2475
C -2.2444 -0.7164 0.4943
C -1.1452 -1.0764 -0.2797
C -1.1352 -2.3218 -1.1070
C -2.3660 -3.1932 -1.1127
O -0.1581 -2.6243 -1.7633
C -0.0011 -0.2758 -0.3008
H 3.6334 2.5240 1.1578
H 4.4414 1.9854 -0.3105
H 3.2137 3.2533 -0.3971
H 2.3086 1.0686 -1.1814
H 2.7180 0.3270 0.3597
H 1.2394 2.3344 1.2145
H -1.0301 2.1676 1.8035
H -3.0318 0.7458 1.8570
H -3.1314 -1.3312 0.5203
H -2.6010 -3.5324 -0.1045
H -2.1830 -4.0484 -1.7547
H -3.2259 -2.6340 -1.4808
H 0.8277 -0.5993 -0.9117

Rotational constants (GHz): 1.612, 0.541, 0.408